# Reaction enthalpies from bond strengths (calculated, gas phase, 298.15 K, bond dissociation enthalpies in kJ/mol, ±1.9 kJ/mol)

C=CCCCS + BrBr → SCCCBr + C=CBr; broken C-C in C=CCCCS 420.9, Br-Br in BrBr 192.5; formed C-Br in SCCCBr 300.6, C-Br in C=CBr 333.9; ΔH 613.4 - 634.5 = -21.1 kJ/mol